**Computed deprotonation enthalpies (isolated molecules, 298.15 K, machine-learned potential, ±0.02 eV)**

CC(=O)C1CN(S)CCO1

| ion formed | atom | deprotonation enthalpy (eV) |
| --- | --- | --- |
| CC(=O)C1CN([S-])CCO1 | S | 15.014 |
| CC(=O)[C-]1CN(S)CCO1 | C | 15.671 |
| [CH2-]C(=O)C1CN(S)CCO1 | C | 15.766 |

NCC1CC(C(=O)O)C(=O)O1

| ion formed | atom | deprotonation enthalpy (eV) |
| --- | --- | --- |
| NCC1C[C-](C(=O)O)C(=O)O1 | C | 14.383 |
| NCC1CC(C(=O)[O-])C(=O)O1 | O | 14.408 |
| [NH-]CC1CC(C(=O)O)C(=O)O1 | N | 16.117 |